Conformers of C[C@@](CO)(c1ccccn1)[C@@H]1[C@@H](F)C[C@@H]1C(F)(F)F (calculated, gas phase, atoms numbered as in the SMILES, hydrogens last, ±0.4 kJ/mol)

conformer  shape                                                                                                                             energy above the lowest (kJ/mol)
1          C1-C2-C3-O4 -55°; C2-C3-O4-H25 -73°; C1-C2-C5-C6 -19°; C1-C2-C11-C12 45°; C14-C15-C16-F17 72°                                     0.00
2          C1-C2-C3-O4 -170°; C2-C3-O4-H25 -64°; C1-C2-C5-C6 43°; C1-C2-C11-C12 -58°; C14-C15-C16-F17 -56°; hydrogen bond O4-H···N10 2.06 Å  1.70
3          C1-C2-C3-O4 59°; C2-C3-O4-H25 71°; C1-C2-C5-C6 -13°; C1-C2-C11-C12 46°; C14-C15-C16-F17 72°                                       3.85
4          C1-C2-C3-O4 60°; C2-C3-O4-H25 72°; C1-C2-C5-C6 51°; C1-C2-C11-C12 -69°; C14-C15-C16-F17 -54°; hydrogen bond O4-H···N10 2.13 Å     5.32
5          C1-C2-C3-O4 -177°; C2-C3-O4-H25 -65°; C1-C2-C5-C6 51°; C1-C2-C11-C12 175°; C14-C15-C16-F17 -51°; hydrogen bond O4-H···N10 1.99 Å  5.45